Conformers, computed (gas phase, atoms numbered as in the SMILES, hydrogens last, machine-learned potential, ±0.1 kcal/mol)

CC(C)(C)[C@H]1C[C@H]2S[C@H](NC(=O)c3ccccc3)C[C@@H]2CN1:

| conformer | shape | energy above the lowest (kcal/mol) |
| --- | --- | --- |
| 1 | C1-C2-C5-C6 63°; S8-C9-N10-C11 151°; C9-N10-C11-O12 4°; N10-C11-C13-C14 -20°; C2 on C5 equatorial; S8 on C7 equatorial; C19 on C20 equatorial | 0.00 |
| 2 | C1-C2-C5-C6 50°; S8-C9-N10-C11 158°; C9-N10-C11-O12 0°; N10-C11-C13-C14 24°; C2 on C5 equatorial; S8 on C7 equatorial; C19 on C20 equatorial | 0.23 |
| 3 | C1-C2-C5-C6 50°; S8-C9-N10-C11 162°; C9-N10-C11-O12 0°; N10-C11-C13-C14 23°; C2 on C5 equatorial; S8 on C7 equatorial; C19 on C20 equatorial | 0.24 |
| 4 | C1-C2-C5-C6 -70°; S8-C9-N10-C11 156°; C9-N10-C11-O12 5°; N10-C11-C13-C14 162°; C2 on C5 equatorial; S8 on C7 equatorial; C19 on C20 equatorial | 0.48 |
| 5 | C1-C2-C5-C6 64°; S8-C9-N10-C11 -62°; C9-N10-C11-O12 -9°; N10-C11-C13-C14 152°; C2 on C5 equatorial; S8 on C7 equatorial; C19 on C20 equatorial | 1.26 |

CC(C)(C)[C@H]1C[C@H]2S[C@@H](NC(=O)c3ccccc3)C[C@@H]2CN1:

| conformer | shape | energy above the lowest (kcal/mol) |
| --- | --- | --- |
| 1 | C1-C2-C5-C6 61°; S8-C9-N10-C11 -160°; C9-N10-C11-O12 -4°; N10-C11-C13-C14 -160°; C2 on C5 equatorial; S8 on C7 equatorial; C19 on C20 equatorial | 0.00 |
| 2 | C1-C2-C5-C6 63°; S8-C9-N10-C11 -162°; C9-N10-C11-O12 -2°; N10-C11-C13-C14 -24°; C2 on C5 equatorial; S8 on C7 equatorial; C19 on C20 equatorial | 0.03 |
| 3 | C1-C2-C5-C6 50°; S8-C9-N10-C11 -159°; C9-N10-C11-O12 -5°; N10-C11-C13-C14 -159°; C2 on C5 equatorial; S8 on C7 equatorial; C19 on C20 equatorial | 0.62 |

CC(C)(C)[C@H]1C[C@@H]2S[C@H](NC(=O)c3ccccc3)C[C@H]2CN1:

| conformer | shape | energy above the lowest (kcal/mol) |
| --- | --- | --- |
| 1 | C1-C2-C5-C6 169°; S8-C9-N10-C11 161°; C9-N10-C11-O12 6°; N10-C11-C13-C14 -19° | 0.00 |
| 2 | C1-C2-C5-C6 50°; S8-C9-N10-C11 163°; C9-N10-C11-O12 4°; N10-C11-C13-C14 -20° | 0.01 |
| 3 | C1-C2-C5-C6 50°; S8-C9-N10-C11 165°; C9-N10-C11-O12 3°; N10-C11-C13-C14 -158° | 0.05 |
| 4 | C1-C2-C5-C6 169°; S8-C9-N10-C11 164°; C9-N10-C11-O12 4°; N10-C11-C13-C14 -156° | 0.07 |
| 5 | C1-C2-C5-C6 176°; S8-C9-N10-C11 160°; C9-N10-C11-O12 6°; N10-C11-C13-C14 -18°; C2 on C5 axial; S8 on C7 equatorial; C19 on C20 equatorial | 0.47 |

CC(C)(C)[C@H]1CC[C@H](C(=O)O)c2cc3nn[nH]c3nc21:

| conformer | shape | energy above the lowest (kcal/mol) |
| --- | --- | --- |
| 1 | C1-C2-C5-C6 -90°; C7-C8-C9-O10 -26°; C8-C9-O11-H36 178° | 0.00 |
| 2 | C1-C2-C5-C6 -67°; C7-C8-C9-O10 136°; C8-C9-O11-H36 -179° | 0.50 |
| 3 | C1-C2-C5-C6 156°; C7-C8-C9-O10 130°; C8-C9-O11-H36 -178° | 0.74 |
| 4 | C1-C2-C5-C6 50°; C7-C8-C9-O10 12°; C8-C9-O11-H36 -177° | 0.80 |
| 5 | C1-C2-C5-C6 -82°; C7-C8-C9-O10 -91°; C8-C9-O11-H36 -176° | 0.93 |

CC(C)(C)[C@H]1CC[C@H](C(C)(C)C)N1CCO:

| conformer | shape | energy above the lowest (kcal/mol) |
| --- | --- | --- |
| 1 | C1-C2-C5-C6 78°; C7-C8-C9-C10 -67°; C8-N13-C14-C15 -85°; N13-C14-C15-O16 -58°; C14-C15-O16-H45 40°; hydrogen bond O16-H···N13 2.25 Å | 0.00 |
| 2 | C1-C2-C5-C6 -71°; C7-C8-C9-C10 175°; C8-N13-C14-C15 98°; N13-C14-C15-O16 40°; C14-C15-O16-H45 -33°; hydrogen bond O16-H···N13 2.08 Å | 2.96 |
| 3 | C1-C2-C5-C6 175°; C7-C8-C9-C10 -56°; C8-N13-C14-C15 -65°; N13-C14-C15-O16 -176°; C14-C15-O16-H45 60° | 4.02 |
| 4 | C1-C2-C5-C6 79°; C7-C8-C9-C10 174°; C8-N13-C14-C15 -87°; N13-C14-C15-O16 76°; C14-C15-O16-H45 -81° | 4.16 |
| 5 | C1-C2-C5-C6 -54°; C7-C8-C9-C10 176°; C8-N13-C14-C15 49°; N13-C14-C15-O16 74°; C14-C15-O16-H45 -179° | 6.57 |

CC(C)(C)[C@H]1CC[C@H](C(/C=N\O)=C\CCCc2ccno2)O1:

| conformer | shape | energy above the lowest (kcal/mol) |
| --- | --- | --- |
| 1 | C1-C2-C5-C6 -55°; C7-C8-C9-C10 -65°; C8-C9-C10-N11 127°; C10-N11-O12-H39 -176°; C9-C13-C14-C15 -111° | 0.00 |
| 2 | C1-C2-C5-C6 -63°; C7-C8-C9-C10 -63°; C8-C9-C10-N11 141°; C10-N11-O12-H39 -176°; C9-C13-C14-C15 -107° | 0.04 |
| 3 | C1-C2-C5-C6 178°; C7-C8-C9-C10 -64°; C8-C9-C10-N11 143°; C10-N11-O12-H39 -178°; C9-C13-C14-C15 -87° | 0.30 |
| 4 | C1-C2-C5-C6 61°; C7-C8-C9-C10 -64°; C8-C9-C10-N11 157°; C10-N11-O12-H39 -177°; C9-C13-C14-C15 -85° | 0.41 |
| 5 | C1-C2-C5-C6 60°; C7-C8-C9-C10 -69°; C8-C9-C10-N11 156°; C10-N11-O12-H39 -177°; C9-C13-C14-C15 102° | 0.96 |